Geometry, computed (isolated molecules, Å, at the energy minimum)

C=C/C(CSC)=N\O, C5H9NOS:

17
C=C/C(CSC)=N\O
C -0.095 -0.258 -0.737
H 2.228 -0.717 1.864
H -0.996 1.296 -1.948
H 1.667 0.833 1.197
H -3.138 1.359 -0.809
O 1.160 0.676 -2.334
S -0.166 -0.499 2.027
H 0.559 -1.990 0.291
C 1.529 0.106 1.993
C -0.234 -1.249 0.378
H -2.582 0.062 0.376
H -1.194 -1.760 0.325
C -2.364 0.681 -0.482
H 2.045 0.512 -2.667
C -1.184 0.643 -1.110
N 1.055 -0.281 -1.316
H 1.708 0.584 2.953

Rotational constants (GHz): 2.226, 1.270, 0.930

C=C/C(Cc1ccc(C#N)cc1)=N/O, C11H10N2O:

24
C=C/C(Cc1ccc(C#N)cc1)=N/O
H -2.468 -0.155 -0.969
C -0.830 -0.189 1.557
H -0.934 0.409 -3.577
C -2.220 -0.186 -2.021
H -1.039 -1.668 3.103
N 0.723 1.792 -2.405
H -2.848 -0.788 -2.658
C -0.010 0.352 0.569
C 1.261 -0.192 0.372
H -1.543 1.684 -0.091
O 1.588 2.542 -1.599
C 0.871 -1.788 2.132
C -0.399 -1.252 2.339
C -0.260 1.300 -1.736
C 1.323 -2.888 2.933
H 0.050 2.420 0.034
H 2.223 2.871 -2.239
C -0.481 1.519 -0.265
N 1.688 -3.776 3.581
H 1.905 0.224 -0.390
H 2.686 -1.674 0.991
C 1.702 -1.254 1.145
C -1.172 0.474 -2.524
H -1.817 0.224 1.718

Rotational constants (GHz): 1.415, 0.364, 0.326

C=C/C(Cc1ccc(C#N)cc1)=N\O, C11H10N2O:

24
C=C/C(Cc1ccc(C#N)cc1)=N\O
C 0.701 -2.309 1.756
O -1.498 3.747 -0.352
H -0.816 -0.470 -2.211
H 1.725 -1.462 -1.356
H -0.131 0.973 1.631
C 0.803 -0.112 0.034
C 0.256 0.015 1.311
C 0.202 -1.072 2.170
H -2.439 2.059 -1.562
C -0.375 1.901 -0.917
H -2.565 -0.105 -2.662
N -0.294 3.034 -0.312
N 0.606 -4.346 3.356
C 1.298 -1.351 -0.368
H 1.635 -3.407 0.166
C 0.647 -3.436 2.641
H -0.224 -0.971 3.158
C 0.888 1.086 -0.884
C -1.651 0.216 -2.184
H 1.688 1.744 -0.544
H 1.140 0.755 -1.892
C 1.251 -2.448 0.482
H -1.269 4.550 0.119
C -1.580 1.407 -1.579

Rotational constants (GHz): 1.620, 0.329, 0.311

C=C/C(Cc1ccc(F)cc1)=N\O, C10H10FNO:

23
C=C/C(Cc1ccc(F)cc1)=N\O
O -0.242 3.487 1.666
C -0.232 -0.295 -0.823
H 1.433 0.946 -1.327
C 2.164 0.330 1.374
C -1.461 -2.771 -0.662
C 0.473 1.813 0.366
N -0.315 2.829 0.429
H 2.211 -0.296 0.494
H -1.881 0.410 0.355
C -0.274 -2.660 -1.360
C 0.334 -1.410 -1.434
F -2.059 -3.972 -0.583
H 0.157 -3.531 -1.829
H -0.862 4.208 1.541
C 0.422 1.064 -0.936
C -1.431 -0.449 -0.126
C -2.054 -1.687 -0.040
C 1.350 1.388 1.455
H 2.799 0.060 2.205
H 1.320 1.980 2.357
H 1.264 -1.307 -1.978
H -0.132 1.683 -1.642
H -2.982 -1.819 0.496

Rotational constants (GHz): 1.716, 0.404, 0.377